Enthalpies of homolysis (computed, isolated molecules, 298.15 K, ±0.03 eV):

Cc1cc(C#N)nc(-c2ccccc2)c1:

bond: radicals formed; enthalpy of homolysis (eV)
C-H: [CH2]c1cc(C#N)nc(-c2ccccc2)c1 + [H]; 3.955
C-C: [CH3] + N#Cc1c[c]cc(-c2ccccc2)n1; 4.539
C-H: Cc1cc(C#N)nc(-c2[c]cccc2)c1 + [H]; 4.826
C-H: Cc1[c]c(-c2ccccc2)nc(C#N)c1 + [H]; 4.863
C-H: Cc1cc(C#N)nc(-c2c[c]ccc2)c1 + [H]; 4.892
C-H: Cc1cc(C#N)nc(-c2cc[c]cc2)c1 + [H]; 4.899
C-H: Cc1[c]c(C#N)nc(-c2ccccc2)c1 + [H]; 4.984
C-C: Cc1c[c]nc(C#N)c1 + [c]1ccccc1; 5.000
C-C: Cc1c[c]nc(-c2ccccc2)c1 + [C]#N; 5.477

Cc1cc(C(N)=O)cc(C2CC2)n1:

C-H: [CH2]c1cc(C(N)=O)cc(C2CC2)n1 + [H]; 3.949
C-C: Cc1c[c]cc(C2CC2)n1 + N[C]=O; 4.295
C-N: Cc1cc([C]=O)cc(C2CC2)n1 + [NH2]; 4.295
C-C: [CH3] + NC(=O)c1c[c]nc(C2CC2)c1; 4.334
C-H: Cc1cc(C(N)=O)cc([C]2CC2)n1 + [H]; 4.392
C-H: Cc1cc(C(N)=O)cc(C2[CH]C2)n1 + [H]; 4.725
N-H: Cc1cc(C([NH])=O)cc(C2CC2)n1 + [H]; 4.814
C-C: Cc1cc(C(N)=O)c[c]n1 + [CH]1CC1; 4.830
C-H: Cc1[c]c(C(N)=O)cc(C2CC2)n1 + [H]; 4.837
C-H: Cc1cc(C(N)=O)[c]c(C2CC2)n1 + [H]; 4.837